Tautomeric equilibria (calculated, isolated molecules, 298.15 K, ±0.02 eV)

tautomer A,tautomer B,ΔH (A to B) (eV),ΔG (A to B) (eV)
COc1ccc(CC(C=O)C(C)(C)C)cc1,COc1ccc(CC(=CO)C(C)(C)C)cc1,0.305,0.330
COc1ccc(CC(C=O)S(C)=O)cc1,COc1ccc(CC(=CO)S(C)=O)cc1,0.004,0.062
CP(C)C(C=O)CS(C)(=O)=O,CP(C)C(=CO)CS(C)(=O)=O,0.112,0.137
CP(C)CC(C=O)C=O,CP(C)CC(C=O)=CO,-0.273,-0.231